Reaction enthalpies from bond strengths, calculated (isolated molecules, 298.15 K, bond dissociation enthalpies in kcal/mol, ±0.6 kcal/mol)

CSCNc1cccc(O)c1 + C → Cc1cccc(O)c1 + CSCN: ΔH 1.5 kcal/mol
  broken: C-N in CSCNc1cccc(O)c1 100.6, C-H in C 104.7
  formed: C-C in Cc1cccc(O)c1 103.2, N-H in CSCN 100.6

CSCNc1cccc(OC(C)=O)c1 + [H][H] → CC=O + CSCNc1cccc(O)c1: ΔH 4.3 kcal/mol
  broken: C-O in CSCNc1cccc(OC(C)=O)c1 76.2, H-H in [H][H] 104.1
  formed: C-H in CC=O 89.1, O-H in CSCNc1cccc(O)c1 86.9